**Geometry and vibrations, computed (isolated molecules, Å, at the energy minimum)**

C[C@H](c1ccc(NO)cc1)[C@@H](S)Cc1cnncc1C(=O)OCS, C16H19N3O3S2:

43
C[C@H](c1ccc(NO)cc1)[C@@H](S)Cc1cnncc1C(=O)OCS C16H19N3O3S2
N -1.98 -0.14 -4.23
H -0.44 -1.05 -3.25
C -3.10 1.67 -0.55
C 1.83 1.91 1.42
H 3.66 0.18 0.40
H 2.25 1.77 2.41
H 3.10 -5.98 1.54
C 1.15 -1.76 1.55
C 1.01 0.70 1.00
C 1.81 -2.98 1.62
C -1.28 -0.37 -3.13
H 0.16 0.62 1.68
S 1.56 1.12 -1.75
H 4.84 -1.97 0.51
O -4.32 2.21 -0.68
C 1.78 -0.60 1.10
H 0.12 -1.71 1.86
H 1.31 -3.86 1.98
H -0.14 1.87 -0.36
H 2.08 -0.12 -1.68
H -4.21 1.88 -3.02
C 3.13 -0.70 0.73
N 3.85 -4.29 1.21
C -0.66 -0.18 -0.70
C -4.80 2.91 0.47
H -1.27 -0.33 0.19
C -3.35 1.23 -3.01
H 2.65 2.10 0.72
C -1.55 0.17 -1.86
N -3.03 0.69 -4.17
C 3.15 -3.06 1.24
H -4.64 2.31 1.36
S -4.08 4.54 0.68
H 4.81 -4.14 1.51
H -5.86 3.05 0.29
H -2.94 4.10 1.24
O -2.46 1.73 0.47
H -0.15 -1.11 -0.92
O 3.30 -5.23 2.11
C 0.37 0.91 -0.39
H 1.20 2.80 1.44
C 3.80 -1.91 0.80
C -2.65 1.01 -1.81

Harmonic vibrations (cm^-1): 12, 16, 27, 38, 49, 64, 71, 86, 92, 104, 135, 144, 178, 187, 201, 210, 235, 249, 272, 285, 290, 293, 322, 347, 353, 375, 394, 404, 420, 426, 449, 465, 493, 517, 552, 572, 597, 630, 649, 668, 711, 720, 729, 745, 755, 793, 795, 819, 837, 844, 849, 869, 882, 910, 924, 959, 961, 971, 972, 980, 989, 1016, 1022, 1031, 1048, 1064, 1073, 1109, 1114, 1132, 1144, 1178, 1198, 1211, 1228, 1245, 1252, 1270, 1292, 1300, 1308, 1323, 1326, 1335, 1340, 1354, 1370, 1374, 1386, 1391, 1411, 1442, 1469, 1478, 1486, 1498, 1500, 1514, 1553, 1609, 1609, 1634, 1664, 1765, 2685, 2717, 3020, 3040, 3051, 3074, 3108, 3112, 3114, 3129, 3167, 3169, 3185, 3188, 3200, 3219, 3226, 3520, 3826
Zero-point energy: 9.094 eV
Entropy at 298.15 K (vibrations below 60 cm^-1 counted as 60): 686.2 J/(mol K)
Rotational constants (GHz): 0.326, 0.097, 0.088

CC(=O)[C@H]1CCC[C@H](F)C1, C8H13FO:

23
CC(=O)[C@H]1CCC[C@H](F)C1 C8H13FO
H -0.25 -2.70 0.56
H 2.16 -0.91 -0.01
C -0.31 3.08 0.47
H -0.08 3.48 -0.52
H 0.61 0.97 -0.83
C 0.51 -2.28 -0.11
C -1.02 1.76 0.30
C -1.01 -0.44 -0.91
C 1.35 -1.25 0.64
H 0.64 2.94 0.98
F 0.77 -1.27 -2.23
H -1.84 -0.75 -0.27
H 1.13 -3.11 -0.46
O -2.20 1.64 0.53
H -0.83 -2.40 -1.80
C -0.20 -1.66 -1.29
C -0.17 0.59 -0.17
H -0.94 3.77 1.01
H 1.11 0.68 1.58
H -1.45 -0.00 -1.81
C 0.50 -0.05 1.06
H -0.28 -0.38 1.75
H 1.80 -1.71 1.52

Harmonic vibrations (cm^-1): 47, 95, 123, 150, 178, 237, 294, 306, 379, 413, 472, 495, 588, 602, 687, 781, 829, 870, 895, 901, 917, 976, 983, 1021, 1046, 1058, 1078, 1115, 1147, 1169, 1197, 1226, 1268, 1300, 1328, 1340, 1363, 1380, 1388, 1391, 1398, 1408, 1419, 1473, 1477, 1482, 1486, 1496, 1505, 1769, 3022, 3036, 3041, 3043, 3045, 3054, 3075, 3078, 3091, 3098, 3105, 3114, 3163
Zero-point energy: 5.450 eV
Entropy at 298.15 K (vibrations below 60 cm^-1 counted as 60): 409.7 J/(mol K)
Rotational constants (GHz): 2.331, 0.854, 0.778

CC(=O)Oc1csc(Cc2ccccc2)n1, C12H11NO2S:

27
CC(=O)Oc1csc(Cc2ccccc2)n1 C12H11NO2S
C 0.96 -0.99 -0.01
H 1.56 0.14 -3.25
H -3.22 -0.30 -4.10
H -2.73 -1.95 -4.47
C 1.23 -0.24 -2.31
S 2.23 -0.27 -0.91
H -0.18 3.09 4.35
H 2.71 0.19 3.08
C 0.73 -0.06 2.28
C 0.07 2.21 3.77
C 1.09 -1.28 1.46
H -1.31 -0.05 1.65
C 1.37 1.71 3.80
C 1.70 0.58 3.06
O -0.19 -0.15 -4.65
H 0.41 -2.10 1.68
H 2.13 2.20 4.40
H -1.90 1.95 2.97
C -0.89 1.57 3.00
C -2.48 -0.90 -4.62
H -2.48 -0.66 -5.68
C -0.57 0.44 2.26
H 2.10 -1.60 1.69
O -1.10 -0.97 -2.74
C 0.02 -0.78 -1.97
C -1.12 -0.61 -4.05
N -0.13 -1.20 -0.69

Harmonic vibrations (cm^-1): 15, 26, 28, 55, 72, 92, 149, 189, 227, 259, 296, 331, 345, 402, 410, 473, 522, 559, 590, 595, 628, 652, 685, 699, 714, 724, 762, 780, 827, 860, 895, 918, 928, 944, 990, 1005, 1007, 1019, 1050, 1051, 1072, 1101, 1137, 1154, 1173, 1200, 1224, 1256, 1267, 1316, 1343, 1360, 1370, 1412, 1478, 1481, 1487, 1489, 1518, 1532, 1562, 1634, 1653, 1814, 3060, 3068, 3114, 3143, 3171, 3177, 3185, 3188, 3197, 3208, 3313
Zero-point energy: 5.618 eV
Entropy at 298.15 K (vibrations below 60 cm^-1 counted as 60): 512.3 J/(mol K)
Rotational constants (GHz): 1.058, 0.229, 0.207

O[C@H]1C[C@H](C(F)(F)F)CO1, C5H7F3O2:

17
O[C@H]1C[C@H](C(F)(F)F)CO1 C5H7F3O2
H 1.96 -0.48 -0.63
H -1.44 1.31 -0.64
F -2.25 -1.67 -0.73
H 1.36 -1.46 0.72
C -1.02 -1.75 -0.21
H 0.19 2.22 1.37
O 0.89 2.20 -0.58
H -0.14 -0.44 -1.59
H -1.46 0.51 0.95
C 0.37 1.53 0.54
F -0.44 -2.84 -0.73
C -0.85 0.76 0.08
F -1.15 -1.97 1.10
H 1.72 2.61 -0.32
C 1.19 -0.56 0.13
C -0.21 -0.51 -0.50
O 1.26 0.55 1.02

Harmonic vibrations (cm^-1): 35, 79, 141, 194, 241, 329, 359, 401, 439, 523, 527, 580, 642, 717, 796, 834, 911, 956, 964, 980, 1025, 1091, 1102, 1132, 1171, 1208, 1223, 1235, 1264, 1308, 1315, 1339, 1366, 1406, 1431, 1444, 1494, 1528, 3074, 3088, 3099, 3114, 3136, 3162, 3833
Zero-point energy: 3.486 eV
Entropy at 298.15 K (vibrations below 60 cm^-1 counted as 60): 392.2 J/(mol K)
Rotational constants (GHz): 2.744, 0.863, 0.804

O[C@H]1C[C@@H](C(F)(F)F)CO1, C5H7F3O2:

17
O[C@H]1C[C@@H](C(F)(F)F)CO1 C5H7F3O2
C -1.53 -0.41 0.52
O -0.69 -0.33 1.65
H -2.28 -1.16 0.75
C 0.79 -0.40 -0.14
H 1.39 -1.30 -0.00
H -2.65 1.08 1.00
F 2.75 0.82 -0.55
H 1.29 0.05 1.96
H -0.69 -1.81 -0.90
O -2.13 0.83 0.24
C 1.57 0.48 -1.08
H 0.41 1.34 1.10
H -0.90 -0.17 -1.52
F 1.82 -0.15 -2.24
C -0.62 -0.75 -0.65
F 0.93 1.61 -1.37
C 0.53 0.26 1.22

Harmonic vibrations (cm^-1): 28, 68, 167, 199, 259, 334, 364, 405, 432, 505, 543, 581, 616, 703, 786, 826, 882, 966, 972, 1000, 1048, 1077, 1113, 1139, 1168, 1208, 1223, 1257, 1265, 1311, 1319, 1332, 1372, 1399, 1439, 1443, 1496, 1525, 3060, 3086, 3100, 3104, 3152, 3157, 3828
Zero-point energy: 3.488 eV
Entropy at 298.15 K (vibrations below 60 cm^-1 counted as 60): 391.3 J/(mol K)
Rotational constants (GHz): 2.520, 0.915, 0.854